Conformers (computed, isolated molecules, atoms numbered as in the SMILES, hydrogens last, ±0.004 eV):

COC[C@@H]1O[C@H]1CN

{"conformer": "1", "shape": "C1-O2-C3-C4 70°; O2-C3-C4-O5 -88°; O5-C6-C7-N8 -71°; C6-C7-N8-H18 -63°", "relative_energy_ev": 0.000}
{"conformer": "2", "shape": "C1-O2-C3-C4 -90°; O2-C3-C4-O5 49°; O5-C6-C7-N8 43°; C6-C7-N8-H18 -62°", "relative_energy_ev": 0.005}
{"conformer": "3", "shape": "C1-O2-C3-C4 177°; O2-C3-C4-O5 164°; O5-C6-C7-N8 -77°; C6-C7-N8-H18 -178°", "relative_energy_ev": 0.012}
{"conformer": "4", "shape": "C1-O2-C3-C4 176°; O2-C3-C4-O5 163°; O5-C6-C7-N8 42°; C6-C7-N8-H18 -61°", "relative_energy_ev": 0.012}
{"conformer": "5", "shape": "C1-O2-C3-C4 178°; O2-C3-C4-O5 -87°; O5-C6-C7-N8 43°; C6-C7-N8-H18 -60°", "relative_energy_ev": 0.012}

COC[C@@H]1O[C@@H]1F

{"conformer": "1", "shape": "C1-O2-C3-C4 71°; O2-C3-C4-O5 -91°", "relative_energy_ev": 0.000}
{"conformer": "2", "shape": "C1-O2-C3-C4 180°; O2-C3-C4-O5 171°", "relative_energy_ev": 0.006}
{"conformer": "3", "shape": "C1-O2-C3-C4 178°; O2-C3-C4-O5 -90°", "relative_energy_ev": 0.012}
{"conformer": "4", "shape": "C1-O2-C3-C4 -76°; O2-C3-C4-O5 171°", "relative_energy_ev": 0.012}

COC[C@@H]1O[C@H]1F

{"conformer": "1", "shape": "C1-O2-C3-C4 -93°; O2-C3-C4-O5 48°", "relative_energy_ev": 0.000}
{"conformer": "2", "shape": "C1-O2-C3-C4 70°; O2-C3-C4-O5 -89°", "relative_energy_ev": 0.004}
{"conformer": "3", "shape": "C1-O2-C3-C4 176°; O2-C3-C4-O5 167°", "relative_energy_ev": 0.015}
{"conformer": "4", "shape": "C1-O2-C3-C4 179°; O2-C3-C4-O5 -85°", "relative_energy_ev": 0.020}
{"conformer": "5", "shape": "C1-O2-C3-C4 -70°; O2-C3-C4-O5 173°", "relative_energy_ev": 0.031}